Distorted molecules, computed positions (Å), displacements from the relaxed shape (Å), forces (meV/Å, ±9) and work on the way back, half of force times distance (meV). Atoms in the order of the SMILES, hydrogens last

## CC#C[C@@H](O)CC(=O)CC#N

{"atoms": ["C", "C", "C", "C", "O", "C", "C", "O", "C", "C", "N", "H", "H", "H", "H", "H", "H", "H", "H", "H"],
 "positions": [[0.794, -2.126, -2.86], [0.72, -1.764, -1.446], [0.672, -1.413, -0.287], [0.664, -1.032, 1.111], [1.947, -0.661, 1.679], [-0.373, 0.089, 1.354], [0.021, 1.337, 0.59], [1.092, 1.663, 0.237], [-1.104, 2.301, 0.265], [-2.205, 2.369, 1.245], [-3.02, 2.354, 2.031], [1.788, -2.491, -3.114], [0.523, -1.304, -3.52], [0.068, -2.924, -3.081], [0.361, -1.867, 1.697], [2.213, 0.043, 1.142], [-1.38, -0.192, 1.066], [-0.419, 0.345, 2.422], [-0.69, 3.341, 0.118], [-1.573, 2.021, -0.668]],
 "displacements": [[0.014, 0.003, -0.003], [-0.001, -0.024, 0.006], [-0.02, 0.02, -0.002], [0.02, 0.003, -0.02], [0.034, 0.034, 0.032], [-0.002, -0.002, 0.017], [0.028, -0.014, -0.007], [-0.025, 0.052, 0.0], [0.027, -0.031, 0.002], [-0.007, 0.004, -0.013], [0.009, -0.013, -0.031], [0.014, 0.003, -0.007], [-0.03, -0.02, -0.017], [0.003, -0.002, -0.015], [0.049, 0.025, -0.02], [-0.001, -0.025, 0.001], [-0.01, 0.041, 0.026], [0.004, 0.005, 0.022], [0.011, 0.02, -0.011], [-0.019, 0.008, 0.024]],
 "forces": [[-530.0, -481.0, -87.0], [-19.0, 386.0, 238.0], [492.0, -332.0, -885.0], [56.0, 900.0, 1122.0], [-1658.0, -1848.0, 278.0], [910.0, 86.0, -139.0], [-2981.0, -43.0, 1079.0], [3037.0, 15.0, -720.0], [-802.0, 1820.0, 198.0], [2618.0, -233.0, -2049.0], [-2151.0, 39.0, 1991.0], [-40.0, 72.0, -14.0], [196.0, 139.0, 159.0], [320.0, 134.0, 136.0], [-242.0, -782.0, 422.0], [977.0, 1834.0, -1151.0], [-88.0, -230.0, -135.0], [131.0, -38.0, -200.0], [-296.0, -1201.0, 181.0], [70.0, -237.0, -423.0]],
 "work": [[4.0], [4.0], [7.0], [9.0], [55.0], [2.0], [45.0], [38.0], [39.0], [-4.0], [41.0], [0.0], [6.0], [1.0], [20.0], [24.0], [6.0], [2.0], [15.0], [7.0]]}

Sum of the work: 321 meV. Energy above the relaxed shape: 320 meV

## CS[C@@H](O)/C=C\C(=O)[N+](=O)[O-]

{"atoms": ["C", "S", "C", "O", "C", "C", "C", "O", "N", "O", "O", "H", "H", "H", "H", "H", "H", "H"],
 "positions": [[-0.527, 1.273, -2.418], [-1.523, 0.192, -1.403], [-0.286, -1.031, -0.829], [0.273, -1.715, -1.893], [0.87, -0.322, -0.172], [0.911, 0.043, 1.127], [-0.21, -0.129, 2.053], [-1.27, -0.636, 1.879], [0.077, 0.351, 3.496], [-0.663, -0.032, 4.349], [1.085, 1.065, 3.637], [0.173, 1.921, -1.88], [-1.169, 1.889, -3.059], [0.127, 0.659, -3.135], [-0.838, -1.635, -0.151], [-0.463, -2.081, -2.401], [1.718, -0.181, -0.787], [1.781, 0.571, 1.503]],
 "displacements": [[-0.034, 0.025, 0.02], [0.008, -0.002, 0.002], [0.0, -0.018, 0.019], [-0.014, 0.021, 0.021], [0.023, 0.017, -0.021], [0.011, -0.016, -0.002], [-0.002, 0.03, 0.002], [0.005, 0.012, 0.008], [-0.011, 0.01, -0.008], [0.024, -0.014, -0.013], [0.022, 0.001, -0.018], [0.035, 0.026, -0.046], [0.0, 0.027, -0.032], [0.015, 0.019, -0.028], [0.004, 0.021, 0.017], [-0.031, 0.04, 0.02], [0.007, -0.021, -0.006], [0.005, 0.021, -0.015]],
 "forces": [[1648.0, -581.0, -1667.0], [-384.0, 108.0, 277.0], [777.0, 1732.0, -428.0], [-113.0, -825.0, -715.0], [-1423.0, -686.0, 1325.0], [356.0, 632.0, -239.0], [118.0, -423.0, -300.0], [-156.0, 42.0, -105.0], [1719.0, 804.0, -672.0], [-673.0, -206.0, 781.0], [-831.0, -423.0, 68.0], [-410.0, -81.0, 216.0], [-27.0, -226.0, 410.0], [-1005.0, 695.0, 976.0], [-408.0, -591.0, 586.0], [299.0, 11.0, 21.0], [705.0, 235.0, -546.0], [-192.0, -216.0, 11.0]],
 "work": [[52.0], [1.0], [20.0], [15.0], [36.0], [3.0], [7.0], [1.0], [3.0], [12.0], [10.0], [13.0], [10.0], [15.0], [2.0], [4.0], [-2.0], [3.0]]}

Sum of the work: 204 meV. Energy above the relaxed shape: 205 meV

## CC(=O)C[C@@H]1C=CCC[C@H]1C(C)=O

{"atoms": ["C", "C", "O", "C", "C", "C", "C", "C", "C", "C", "C", "C", "O", "H", "H", "H", "H", "H", "H", "H", "H", "H", "H", "H", "H", "H", "H", "H", "H"],
 "positions": [[-1.173, -0.991, -3.019], [-0.918, -1.415, -1.6], [-1.999, -1.825, -0.948], [0.455, -1.486, -0.981], [0.86, -0.234, -0.373], [2.246, -0.458, 0.17], [2.619, -0.002, 1.35], [1.778, 0.8, 2.31], [0.506, 1.392, 1.517], [-0.169, 0.306, 0.685], [-1.314, 0.898, 0.056], [-2.509, 0.846, 0.806], [-1.275, 1.595, -1.04], [-0.522, -1.564, -3.745], [-2.088, -0.881, -3.342], [-0.589, 0.015, -3.162], [0.452, -2.354, -0.241], [1.085, -1.814, -1.703], [0.835, 0.535, -1.23], [2.927, -0.863, -0.513], [3.594, -0.202, 1.67], [1.397, 0.097, 3.106], [2.411, 1.478, 2.735], [0.871, 2.233, 0.876], [-0.208, 1.749, 2.16], [-0.491, -0.555, 1.364], [-2.486, 1.101, 1.97], [-3.024, -0.239, 0.785], [-3.377, 1.59, 0.471]],
 "displacements": [[-0.08, -0.044, 0.015], [0.063, 0.038, 0.024], [-0.042, -0.052, 0.026], [0.051, 0.041, 0.04], [-0.005, -0.048, 0.04], [-0.005, -0.084, 0.029], [-0.021, -0.017, -0.006], [0.035, 0.035, 0.016], [-0.056, 0.026, -0.031], [-0.059, -0.009, 0.033], [0.031, -0.064, 0.011], [0.109, -0.012, -0.028], [0.013, 0.039, -0.028], [0.043, 0.059, -0.038], [0.049, -0.007, -0.019], [0.033, -0.019, -0.054], [0.064, -0.069, -0.004], [-0.037, 0.013, 0.083], [-0.061, -0.027, -0.019], [-0.029, 0.027, -0.011], [-0.055, 0.002, -0.014], [0.005, -0.001, 0.019], [0.101, -0.078, -0.056], [-0.038, 0.049, -0.036], [-0.047, -0.034, -0.091], [-0.061, -0.032, 0.086], [-0.049, 0.067, 0.075], [-0.034, -0.077, 0.059], [-0.022, 0.032, 0.017]],
 "forces": [[8190.0, 1391.0, 505.0], [-5883.0, -2533.0, 1635.0], [4788.0, 1789.0, -2082.0], [-3447.0, -2543.0, 1708.0], [252.0, 2573.0, -68.0], [-1660.0, 1679.0, 124.0], [-622.0, 229.0, 495.0], [-3336.0, -2805.0, -1872.0], [3318.0, -529.0, -511.0], [2992.0, -2370.0, 110.0], [-223.0, 3823.0, -4780.0], [-6668.0, -81.0, 3218.0], [276.0, -2686.0, 3578.0], [-935.0, -86.0, 826.0], [-4754.0, 250.0, -1109.0], [-1297.0, -1242.0, 423.0], [-298.0, 1177.0, -590.0], [2250.0, -586.0, -2399.0], [397.0, -710.0, 1308.0], [1013.0, -886.0, -689.0], [1443.0, -239.0, 448.0], [365.0, 779.0, -542.0], [1149.0, 2209.0, 1220.0], [-429.0, -736.0, 296.0], [-1454.0, 1148.0, 1816.0], [363.0, 1081.0, -785.0], [723.0, -713.0, -2326.0], [1394.0, 2199.0, -107.0], [2091.0, -1583.0, 148.0]],
 "work": [[354.0], [214.0], [174.0], [106.0], [64.0], [65.0], [-3.0], [122.0], [92.0], [76.0], [152.0], [408.0], [101.0], [38.0], [107.0], [21.0], [49.0], [145.0], [15.0], [23.0], [43.0], [5.0], [62.0], [15.0], [68.0], [62.0], [129.0], [112.0], [47.0]]}

Sum of the work: 2865 meV. Energy above the relaxed shape: 2900 meV

## O=C(Br)CCC(=O)c1ccc(C(F)(F)F)cc1

{"atoms": ["O", "C", "Br", "C", "C", "C", "O", "C", "C", "C", "C", "C", "F", "F", "F", "C", "C", "H", "H", "H", "H", "H", "H", "H", "H"],
 "positions": [[1.206, 0.263, -3.794], [2.193, -0.489, -3.649], [3.548, -0.092, -4.846], [2.511, -1.261, -2.458], [1.448, -1.185, -1.332], [1.251, 0.054, -0.788], [2.103, 0.966, -0.797], [0.262, 0.39, 0.185], [0.023, 1.426, 0.799], [-0.94, 1.718, 1.863], [-1.843, 0.633, 2.183], [-3.007, 0.785, 3.107], [-3.198, 2.212, 3.253], [-2.531, 0.485, 4.416], [-3.972, 0.302, 2.81], [-1.82, -0.423, 1.503], [-0.872, -0.728, 0.5], [2.604, -2.283, -2.987], [3.389, -1.066, -2.031], [1.469, -2.115, -0.807], [0.326, -1.411, -1.938], [0.76, 2.307, 0.708], [-1.061, 2.723, 2.363], [-2.599, -1.301, 1.72], [-0.87, -1.609, 0.069]],
 "displacements": [[0.094, 0.016, 0.016], [0.064, -0.167, -0.034], [-0.071, 0.069, 0.031], [0.058, -0.012, 0.019], [0.108, 0.087, 0.117], [-0.009, 0.016, -0.098], [0.004, 0.067, 0.054], [0.126, 0.153, -0.09], [-0.022, -0.036, -0.138], [0.034, 0.026, 0.017], [0.067, -0.058, 0.087], [-0.021, -0.133, -0.012], [0.141, 0.009, 0.058], [0.047, -0.065, 0.074], [0.117, 0.089, -0.038], [0.011, 0.11, 0.058], [-0.065, 0.029, -0.032], [-0.015, -0.047, -0.075], [-0.009, -0.142, 0.014], [-0.043, -0.038, -0.077], [-0.054, 0.059, -0.012], [-0.023, 0.085, -0.016], [-0.01, 0.082, 0.008], [-0.035, -0.001, 0.078], [-0.116, 0.101, 0.043]],
 "forces": [[1697.0, -2973.0, 649.0], [-3148.0, 5503.0, 122.0], [1440.0, -544.0, -995.0], [-3542.0, -3241.0, -1357.0], [-3204.0, -4962.0, -6640.0], [2792.0, 5878.0, 3767.0], [322.0, -1102.0, -1774.0], [-5732.0, -12700.0, -2772.0], [-3.0, 11961.0, 6798.0], [-807.0, -1655.0, -397.0], [684.0, 8447.0, 2903.0], [14204.0, 9781.0, 5620.0], [-364.0, -1539.0, -230.0], [-1279.0, -515.0, -1373.0], [-12733.0, -6769.0, -2993.0], [-40.0, -10120.0, -5241.0], [2046.0, 6871.0, 2392.0], [-194.0, 765.0, 1581.0], [3832.0, 1096.0, 1024.0], [213.0, 43.0, 1330.0], [2780.0, 664.0, 1423.0], [-1133.0, -1342.0, -328.0], [469.0, -1460.0, -834.0], [1659.0, 1992.0, -500.0], [42.0, -4079.0, -2176.0]],
 "work": [[-61.0], [562.0], [85.0], [96.0], [777.0], [150.0], [84.0], [1208.0], [684.0], [39.0], [96.0], [833.0], [39.0], [64.0], [989.0], [709.0], [5.0], [76.0], [88.0], [57.0], [64.0], [41.0], [66.0], [50.0], [255.0]]}

Sum of the work: 7057 meV. Energy above the relaxed shape: 6877 meV

## N=C(F)CC1CC1

{"atoms": ["N", "C", "F", "C", "C", "C", "C", "H", "H", "H", "H", "H", "H", "H", "H"],
 "positions": [[1.618, 0.585, 2.088], [0.525, 0.862, 1.545], [-0.607, 1.068, 2.268], [0.269, 0.988, 0.083], [-0.601, -0.07, -0.44], [-0.587, -0.562, -1.809], [-0.186, -1.448, -0.66], [1.52, 0.543, 3.099], [1.225, 0.883, -0.427], [-0.124, 1.986, -0.118], [-1.7, 0.011, 0.007], [0.202, -0.151, -2.421], [-1.497, -0.798, -2.338], [-0.825, -2.284, -0.416], [0.868, -1.619, -0.502]],
 "displacements": [[0.0, 0.0, 0.0], [0.0, 0.0, 0.0], [0.0, 0.0, 0.0], [0.0, 0.0, 0.0], [0.101, -0.006, -0.041], [0.0, 0.0, 0.0], [0.0, 0.0, 0.0], [0.0, 0.0, 0.0], [0.0, 0.0, 0.0], [0.0, 0.0, 0.0], [0.0, 0.0, 0.0], [0.0, 0.0, 0.0], [0.0, 0.0, 0.0], [0.0, 0.0, 0.0], [0.0, 0.0, 0.0]],
 "forces": [[2.0, 10.0, -25.0], [-88.0, -92.0, 35.0], [29.0, 8.0, -18.0], [1217.0, 462.0, -103.0], [-5384.0, 707.0, 2452.0], [657.0, -118.0, -1234.0], [1000.0, -905.0, -167.0], [3.0, 7.0, 7.0], [271.0, 274.0, 125.0], [-75.0, -100.0, -57.0], [2318.0, -125.0, -908.0], [56.0, -226.0, -191.0], [-47.0, 166.0, 135.0], [-43.0, 172.0, 144.0], [84.0, -237.0, -195.0]],
 "work": [[0.0], [0.0], [0.0], [0.0], [324.0], [0.0], [0.0], [0.0], [0.0], [0.0], [0.0], [0.0], [0.0], [0.0], [0.0]]}

Sum of the work: 324 meV. Energy above the relaxed shape: 340 meV